Calculated positions (pm), a relaxed molecule. Atoms in the order of the SMILES, hydrogens last

# O=C(O)C/C=C/C=C/C=C\[N+](=O)[O-]

O1: at (316.7, 289.2, -126.7)
C2: at (236.7, 279.0, -215.8)
O3: at (264.8, 310.8, -343.6)
C4: at (93.9, 233.0, -201.2)
C5: at (68.0, 169.3, -68.8)
C6: at (3.3, 52.8, -53.9)
C7: at (-21.8, -6.7, 75.4)
C8: at (-88.0, -123.1, 92.4)
C9: at (-109.3, -176.0, 224.8)
C10: at (-172.4, -287.2, 265.6)
N11: at (-236.4, -383.7, 179.0)
O12: at (-233.9, -368.0, 57.5)
O13: at (-290.4, -478.0, 235.8)
H14: at (356.5, 341.5, -344.5)
H15: at (32.0, 322.3, -213.9)
H16: at (69.2, 166.4, -283.7)
H17: at (104.9, 221.8, 18.5)
H18: at (-32.6, -0.8, -141.1)
H19: at (15.6, 46.7, 162.2)
H20: at (-126.0, -177.5, 7.4)
H21: at (-68.4, -116.6, 305.8)
H22: at (-182.1, -315.6, 368.9)

Double bonds: O1=C2, C5=C6, C7=C8, C9=C10, N11=O12